Computed deprotonation enthalpies (gas phase, 298.15 K, machine-learned potential, ±2 kJ/mol):

N#CN1CC(S)CC1=O:

ion formed: atom | deprotonation enthalpy (kJ/mol)
N#CN1CC([S-])CC1=O: S | 1383
N#CN1CC(S)[CH-]C1=O: C | 1448

N#CN1CCCC1=O:

N#CN1CC[CH-]C1=O: C | 1487

NC(=O)N1CCCC1=O:

NC(=O)N1CC[CH-]C1=O: C | 1505
[NH-]C(=O)N1CCCC1=O: N | 1509

NC1CC(=O)N(S)C1:

NC1CC(=O)N([S-])C1: S | 1417
NC1[CH-]C(=O)N(S)C1: C | 1516
[NH-]C1CC(=O)N(S)C1: N | 1588

NCC1CC(=O)N(F)C1:

NCC1[CH-]C(=O)N(F)C1: C | 1490
[NH-]CC1CC(=O)N(F)C1: N | 1588

NCC1CC(=O)N(O)C1:

NCC1CC(=O)N([O-])C1: O | 1480
NCC1[CH-]C(=O)N(O)C1: C | 1502
[NH-]CC1CC(=O)N(O)C1: N | 1600

NCC1CC(=O)N(S)C1:

NCC1CC(=O)N([S-])C1: S | 1410
NCC1[CH-]C(=O)N(S)C1: C | 1516
[NH-]CC1CC(=O)N(S)C1: N | 1600

NCC1CNC(=O)C1:

NCC1C[N-]C(=O)C1: N | 1509
NCC1[CH-]C(=O)NC1: C | 1552
[NH-]CC1CNC(=O)C1: N | 1614